Electron affinities of radicals, computed (isolated molecules, 298.15 K, ±0.6 kcal/mol):

radical                             anion                                electron affinity (kcal/mol)
[CH2]C(=O)NC1CC(N(C)C)C(=O)O1       [CH2-]C(=O)NC1CC(N(C)C)C(=O)O1       47.4
CC(=O)NC1C[C](N(C)C)C(=O)O1         CC(=O)NC1C[C-](N(C)C)C(=O)O1         35.2
COC[N]S(=O)(=O)c1cccc(NC(C)=O)c1    COC[N-]S(=O)(=O)c1cccc(NC(C)=O)c1    79.4
COCNS(=O)(=O)c1cccc([N]C(C)=O)c1    COCNS(=O)(=O)c1cccc([N-]C(C)=O)c1    73.8
[CH2]C(=O)Nc1cccc(S(=O)(=O)NCOC)c1  [CH2-]C(=O)Nc1cccc(S(=O)(=O)NCOC)c1  55.5
[CH2]C(=O)OC(CCOC)CCc1ccccc1        [CH2-]C(=O)OC(CCOC)CCc1ccccc1        46.3
[CH2]C(=O)Oc1cccc(NCC(N)=O)c1       [CH2-]C(=O)Oc1cccc(NCC(N)=O)c1       54.3
CC(=O)Oc1cccc([N]CC(N)=O)c1         CC(=O)Oc1cccc([N-]CC(N)=O)c1         53.1
CC(=O)Oc1cccc(N[CH]C(N)=O)c1        CC(=O)Oc1cccc(N[CH-]C(N)=O)c1        37.2
CC(=O)Oc1cccc(NCC([NH])=O)c1        CC(=O)Oc1cccc(NCC([NH-])=O)c1        79.8
[CH2]C(=O)CC(C)=NO                  [CH2-]C(=O)CC(C)=NO                  47.7
CC(=O)[CH]C(C)=NO                   CC(=O)[CH-]C(C)=NO                   47.5
CC(=O)CC(C)=N[O]                    CC(=O)CC(C)=N[O-]                    45.1
COC(=O)C1=N[N]C(Cl)=C1              COC(=O)c1cc(Cl)[n-]n1                85.7
[C]#CC(C)CC(C)(C)C                  [C-]#CC(C)CC(C)(C)C                  69.0